Calculated geometry of C#CCOC(=O)COS(C)(=O)=O, C6H8O5S (isolated molecules, Å, at the energy minimum):

Rotational constants (GHz): 2.398, 0.384, 0.375

20
C#CCOC(=O)COS(C)(=O)=O
C 0.9103 2.4647 3.4701
C -0.0053 -0.1128 0.6146
H 1.9382 -0.5504 3.1050
S -0.9447 -1.1966 -2.3195
C -1.2689 -0.8449 0.2240
O -1.6970 -0.5086 -1.0876
H -1.1102 -1.9148 0.3294
C -0.2226 0.2001 -3.0948
O 0.0754 -2.0422 -1.7898
O 0.5573 0.7182 -0.0420
C 1.1966 1.4126 2.9602
H -1.0223 0.8749 -3.3835
C 1.5454 0.1311 2.3572
O 0.3847 -0.5327 1.8268
H 0.6603 3.3954 3.9156
O -1.9534 -1.7197 -3.1690
H 2.2748 0.2699 1.5627
H -2.0735 -0.5367 0.8870
H 0.4594 0.6675 -2.3930
H 0.2955 -0.1751 -3.9734